**Computed geometry (isolated molecules, Å, at the energy minimum)**

17
C7H9N
H -1.40 -0.93 1.93
H 2.01 -1.53 -0.71
C 0.63 0.12 -0.11
C -0.95 -1.56 1.17
H -1.46 2.59 -1.35
C 0.48 3.02 -0.55
H -1.36 0.22 -1.00
H 1.15 -1.13 1.60
C 0.97 -1.29 -0.58
H 1.47 0.75 0.13
C -0.59 2.14 -0.91
C 0.43 -1.08 0.80
C -0.51 0.81 -0.70
H 0.30 -1.73 -1.30
H -0.90 -2.58 1.56
N 1.34 3.74 -0.27
H -1.61 -1.58 0.31

Structure: C[C@H]1C[C@H]1/C=C\C#N